## Computed deprotonation enthalpies (gas phase, 298.15 K, machine-learned potential, ±0.02 eV)

### NC(CF)CCc1ccccc1

| ion formed | atom | deprotonation enthalpy (eV) |
| --- | --- | --- |
| [NH-]C(CF)CCc1ccccc1 | N | 16.613 |

### NC(CF)CF

| ion formed | atom | deprotonation enthalpy (eV) |
| --- | --- | --- |
| [NH-]C(CF)CF | N | 16.617 |

### NC(CO)CC(=O)O

| ion formed | atom | deprotonation enthalpy (eV) |
| --- | --- | --- |
| NC(CO)CC(=O)[O-] | O | 14.509 |
| NC([CH-]C(=O)O)CO | C | 15.547 |

### NC(CO)CCc1ccccc1

| ion formed | atom | deprotonation enthalpy (eV) |
| --- | --- | --- |
| NC(C[O-])CCc1ccccc1 | O | 16.044 |
| [NH-]C(CO)CCc1ccccc1 | N | 16.334 |